Reaction thermochemistry, calculated (isolated molecules, 298.15 K, machine-learned potential, ±0.04 eV)

reaction,heat of reaction (eV),ΔG (eV)
C=C(C)C(=Cc1ccc(N)cc1)C1CC1 + ClCl → C=C(C)C(=Cc1ccc(N)c(Cl)c1)C1CC1 + Cl,-1.273,-1.260
C=C(C)C(=Cc1ccc(N)cc1)C1CC1 + Cl → CC(CCl)C(=Cc1ccc(N)cc1)C1CC1,-0.406,0.038
C=C(C)C(=Cc1ccc(N)cc1)C1CC1 + [H][H] → C=C(C)C(=Cc1ccc(N)cc1)CCC,-1.549,-1.211
C=C(C)C(=Cc1ccc(N)cc1)C1CC1 + O → CC(C)(O)C(=Cc1ccc(N)cc1)C1CC1,-0.359,0.136